# Binding of pairs of molecules, calculated (gas phase, best geometry found, against the relaxed molecules far apart, machine-learned potential, ±0.1 kcal/mol)

| pair | energy gained on contact (kcal/mol) |
| --- | --- |
| C=C[C@@H](O)CF with C#C | 3.2 |
| CSCC(N)=S with CC=O | 4.6 |

17
C=C[C@@H](O)CF and C#C, energy gained on contact 3.2 kcal/mol
C 0.977 0.242 -2.850
C 0.202 0.715 -1.877
C 0.045 0.056 -0.544
O 0.121 1.061 0.447
C -1.292 -0.652 -0.486
F -1.430 -1.271 0.756
H 1.038 0.735 -3.809
H 1.574 -0.649 -2.709
H -0.379 1.618 -2.020
H 0.836 -0.690 -0.404
H 0.071 0.640 1.312
H -2.108 0.063 -0.589
H -1.361 -1.423 -1.252
C 0.805 0.339 3.636
C 0.051 -0.567 3.389
H 1.467 1.140 3.854
H -0.618 -1.357 3.148

20
CSCC(N)=S and CC=O, energy gained on contact 4.6 kcal/mol
C -1.921 1.150 -0.692
S -1.022 -0.341 -1.149
C -1.175 -1.202 0.442
C -0.431 -2.514 0.377
N 0.864 -2.425 0.702
S -1.168 -3.912 -0.081
H -1.922 1.806 -1.560
H -2.950 0.910 -0.431
H -1.438 1.658 0.142
H -0.759 -0.561 1.221
H -2.226 -1.398 0.631
H 1.419 -3.261 0.671
H 1.275 -1.546 0.991
C 1.533 2.285 -0.327
C 1.754 0.850 0.019
O 1.584 0.391 1.130
H 0.886 2.349 -1.202
H 2.489 2.736 -0.598
H 1.099 2.820 0.512
H 2.110 0.204 -0.797